Proton affinities, computed (gas phase, 298.15 K, ±2 kJ/mol):

Cc1ccc(C(Cl)CCO)cc1

ion formed: atom; proton affinity (kJ/mol)
Cc1ccc(C(Cl)CC[OH2+])cc1: O; 826.5

CCOCc1cc(CC)cc(NC(=O)C#Cc2nnsn2)n1

CCOCc1cc(CC)cc(NC(=O)C#Cc2nnsn2)[nH+]1: N; 982.0
CCOCc1cc(CC)cc(NC(=[OH+])C#Cc2nnsn2)n1: O; 879.4
CCOCc1cc(CC)cc(NC(=O)C#Cc2nsn[nH+]2)n1: N; 840.8
CCOCc1cc(CC)cc(NC(=O)C#Cc2n[nH+]sn2)n1: N; 811.6

O=C1OCC([SiH3])C1Oc1ccccc1

[OH+]=C1OCC([SiH3])C1Oc1ccccc1: O; 847.4
O=C1OCC([SiH3])C1[OH+]c1ccccc1: O; 797.9
O=C1[OH+]CC([SiH3])C1Oc1ccccc1: O; 764.7

CC(=O)OC(O)CC(=O)CC1CO1

CC(=O)OC(O)CC(=[OH+])CC1CO1: O; 878.6
CC(=[OH+])OC(O)CC(=O)CC1CO1: O; 875.1

CC(=O)NN1CCC(CO)CC1=O

CC(=O)NN1CCC(CO)CC1=[OH+]: O; 928.0
CC(=[OH+])NN1CCC(CO)CC1=O: O; 909.6

CCC(S)CC(=O)O

CCC(S)CC(O)=[OH+]: O; 842.6

ClPCc1cccs1

Cl[PH2+]Cc1cccs1: P; 852.4

Cc1ccc(S(C)(=O)=O)cn1

Cc1ccc(S(C)(=O)=O)c[nH+]1: N; 912.2
Cc1ccc(S(C)(=O)=[OH+])cn1: O; 816.4